Isomers (computed, isolated molecules, 298.15 K)

C7H9NO2 (±0.009 eV)

isomer: relative enthalpy (eV)
C#CCC/N=C\CC(=O)O: 0.191
C#CCC/N=C/CC(=O)O: 0.000

C9H19NO2S (±0.02 eV)

C[C@]1(S)CCCC[C@H]1C[C@@H](O)NO: 1.142
CO/C(CC(C)(C)C)=N/C[S@](C)=O: 1.070
CS[C@]1(OCCN)CCCCCO1: 0.663
CC(C)C1CCN(S(C)(=O)=O)CC1: 0.000

C10H18N2S (±0.01 eV)

C1C[C@H]2CC[C@H]3NCS[C@@H]3[C@@H]2CN1: 0.319
C1C[C@H]2CC[C@@H]3NCS[C@H]3[C@H]2CN1: 0.104
C1C[C@H]2CC[C@H]3NCS[C@H]3[C@@H]2CN1: 0.088
C1C[C@H]2CC[C@H]3NCS[C@@H]3[C@H]2CN1: 0.000

C12H14N4O2S (±0.013 eV)

C=C(S)[C@H]1c2ncnnc2[C@H](NC(C)=O)C[C@H]1C=O: 0.152
C=C(S)[C@H]1c2ncnnc2[C@@H](NC(C)=O)C[C@H]1C=O: 0.137
C=C(S)[C@H]1c2ncnnc2[C@@H](NC(C)=O)C[C@@H]1C=O: 0.026
C=C(S)[C@H]1c2ncnnc2[C@H](NC(C)=O)C[C@@H]1C=O: 0.000

C9H11N3O2 (±0.03 eV)

COc1nccc2c(C)oc(NN)c12: 1.150
O=C(O)[C@H]1Cc2cnncc2CCN1: 0.000

C12H14O2 (±0.03 eV)

COc1ccc(/C=C/C[C@H]2CO2)cc1: 2.480
CC/C=C/[C@H](C=O)Oc1ccccc1: 1.606
CC(=O)C/C=C/COc1ccccc1: 1.349
COC(=O)C/C=C/Cc1ccccc1: 0.669
COC(=O)/C=C/CCc1ccccc1: 0.591
CC(=O)OC/C=C/Cc1ccccc1: 0.579
CC(=O)O/C=C\CCc1ccccc1: 0.476
Cc1ccc(/C=C/CCC(=O)O)cc1: 0.000

C15H20 (±0.011 eV)

C=C(/C=C\c1ccc(C)cc1)C(C)(C)C: 0.132
C=C(/C=C/c1ccc(C)cc1)C(C)(C)C: 0.000

C9H12N4O (±0.03 eV)

OC[C@@H]1C[C@@H](/N=N/c2ncccn2)C1: 2.881
CC(C)c1ccc2c(NN)noc2n1: 2.201
NC(=O)c1ccnc2c1[C@H](C(N)N)C2: 0.607
O=C(N[C@H]1CCNC1)c1ccncn1: 0.277
O=C(Nc1ccncn1)NC1CCC1: 0.214
O=C(Nc1cnccn1)N1CCCC1: 0.000